Bond dissociation enthalpy by substituent (calculated, isolated molecules, 298.15 K, ±0.6 kcal/mol)

substituent: molecule | product | bond dissociation enthalpy (kcal/mol)
- mercapto: NC(S)Cc1cccs1 | [NH]C(S)Cc1cccs1 + [H] | 100.7
- H: NCCc1cccs1 | [NH]CCc1cccs1 + [H] | 100.7
- isopropenyl: C=C(C)C(N)Cc1cccs1 | C=C(C)C([NH])Cc1cccs1 + [H] | 101.4
- 4-chlorophenyl: NC(Cc1cccs1)c1ccc(Cl)cc1 | [NH]C(Cc1cccs1)c1ccc(Cl)cc1 + [H] | 101.7
- 2-furyl: NC(Cc1cccs1)c1ccco1 | [NH]C(Cc1cccs1)c1ccco1 + [H] | 102.1
- hydroxy: NC(O)Cc1cccs1 | [NH]C(O)Cc1cccs1 + [H] | 102.1
- trifluoromethoxy: NC(Cc1cccs1)OC(F)(F)F | [NH]C(Cc1cccs1)OC(F)(F)F + [H] | 105.2